**Computed enthalpies of isomers (isolated molecules, 298.15 K)**

C6H5NO2 (±0.8 kJ/mol)

{"isomer": "[O-]/[O+]=C/c1ccncc1", "delta_h_relative_to_the_lowest_isomer_listed_kj_per_mol": 2.6}
{"isomer": "[O-]/[O+]=C\\c1ccncc1", "delta_h_relative_to_the_lowest_isomer_listed_kj_per_mol": 0.0}

C15H21N3O4S2 (±1.4 kJ/mol)

{"isomer": "CS(=O)(=O)CC(=O)c1cccnc1N[C@H](O)/C=N\\[C@H]1CCCSC1", "delta_h_relative_to_the_lowest_isomer_listed_kj_per_mol": 17.7}
{"isomer": "CS(=O)(=O)CC(=O)c1cccnc1N[C@H](O)/C=N/[C@H]1CCCSC1", "delta_h_relative_to_the_lowest_isomer_listed_kj_per_mol": 15.9}
{"isomer": "CS(=O)(=O)CC(=O)c1cccnc1N[C@H](O)/C=N\\[C@@H]1CCCSC1", "delta_h_relative_to_the_lowest_isomer_listed_kj_per_mol": 13.1}
{"isomer": "CS(=O)(=O)CC(=O)c1cccnc1N[C@H](O)/C=N/[C@@H]1CCCSC1", "delta_h_relative_to_the_lowest_isomer_listed_kj_per_mol": 0.0}

C10H17N5O2S (±3 kJ/mol)

{"isomer": "O=C[C@H](S[C@H]1CNC[C@H](CCO)C1)c1nnn[nH]1", "delta_h_relative_to_the_lowest_isomer_listed_kj_per_mol": 151.9}
{"isomer": "CN(C)[C@H]1CCO[C@@H](C(=O)CSc2ncn[nH]2)N1", "delta_h_relative_to_the_lowest_isomer_listed_kj_per_mol": 111.2}
{"isomer": "CSc1cncnc1NC[C@H]1COCO[C@@H]1NN", "delta_h_relative_to_the_lowest_isomer_listed_kj_per_mol": 103.7}
{"isomer": "CN[C@]1(NC(C)=O)CSO[C@@H]1CCc1cn[nH]n1", "delta_h_relative_to_the_lowest_isomer_listed_kj_per_mol": 92.0}
{"isomer": "C[C@H]1CC[C@H](O)[C@@H](SCc2nnn(C(N)=O)n2)C1", "delta_h_relative_to_the_lowest_isomer_listed_kj_per_mol": 0.0}

C15H25NO (±3 kJ/mol)

{"isomer": "C#CN1CC[C@]2(C(C)(C)CCO)CCC[C@@H]2C1", "delta_h_relative_to_the_lowest_isomer_listed_kj_per_mol": 229.0}
{"isomer": "C#C[C@H]1CCCC[C@H](OC2CCNCC2)CC1", "delta_h_relative_to_the_lowest_isomer_listed_kj_per_mol": 226.5}
{"isomer": "C[C@H]1CCC[C@](/C=C/C2CCCC2)(/C=N/O)C1", "delta_h_relative_to_the_lowest_isomer_listed_kj_per_mol": 166.5}
{"isomer": "O=C(N[C@]12CCC[C@H]1CC2)C1CCCCCC1", "delta_h_relative_to_the_lowest_isomer_listed_kj_per_mol": 0.0}

C7H8O4 (±0.9 kJ/mol)

{"isomer": "C=C[C@H]1C(=O)OC[C@H]1C(=O)O", "delta_h_relative_to_the_lowest_isomer_listed_kj_per_mol": 5.9}
{"isomer": "C=C[C@H]1C(=O)OC[C@@H]1C(=O)O", "delta_h_relative_to_the_lowest_isomer_listed_kj_per_mol": 0.0}

C10H16ClF2NOS (±1.1 kJ/mol)

{"isomer": "OC[C@H]1CCC[C@]2(Cl)[C@@H](C(F)F)C[C@@]2(S)N1", "delta_h_relative_to_the_lowest_isomer_listed_kj_per_mol": 15.5}
{"isomer": "OC[C@H]1CCC[C@@]2(Cl)[C@H](C(F)F)C[C@]2(S)N1", "delta_h_relative_to_the_lowest_isomer_listed_kj_per_mol": 12.5}
{"isomer": "OC[C@H]1CCC[C@]2(Cl)[C@@H](C(F)F)C[C@]2(S)N1", "delta_h_relative_to_the_lowest_isomer_listed_kj_per_mol": 0.6}
{"isomer": "OC[C@H]1CCC[C@]2(Cl)[C@H](C(F)F)C[C@]2(S)N1", "delta_h_relative_to_the_lowest_isomer_listed_kj_per_mol": 0.0}

C11H17NOS2 (±1 kJ/mol)

{"isomer": "CS[C@H]1CC[C@]2(O)CS[C@H](C#N)C[C@@]12C", "delta_h_relative_to_the_lowest_isomer_listed_kj_per_mol": 7.7}
{"isomer": "CS[C@H]1CC[C@]2(O)CS[C@@H](C#N)C[C@@]12C", "delta_h_relative_to_the_lowest_isomer_listed_kj_per_mol": 7.6}
{"isomer": "CS[C@H]1CC[C@@]2(O)CS[C@H](C#N)C[C@@]12C", "delta_h_relative_to_the_lowest_isomer_listed_kj_per_mol": 0.6}
{"isomer": "CS[C@H]1CC[C@]2(O)CS[C@@H](C#N)C[C@]12C", "delta_h_relative_to_the_lowest_isomer_listed_kj_per_mol": 0.0}

C16H22 (±1.1 kJ/mol)

{"isomer": "c1ccc(C[C@H]2CCC[C@H](C3CC3)C2)cc1", "delta_h_relative_to_the_lowest_isomer_listed_kj_per_mol": 5.5}
{"isomer": "c1ccc(C[C@H]2CCC[C@@H](C3CC3)C2)cc1", "delta_h_relative_to_the_lowest_isomer_listed_kj_per_mol": 0.0}